Bonds broken and formed (computed, gas phase, 298.15 K, bond dissociation enthalpies in kJ/mol, machine-learned potential, ±2 kJ/mol)

CCc1nc(C(N)=O)c[nH]1 + O (water) -> NC(=O)c1c[nH]c(O)n1 + CC (ethane); broken C-C in CCc1nc(C(N)=O)c[nH]1 457.2, O-H in O (water) 496.4; formed C-O in NC(=O)c1c[nH]c(O)n1 499.6, C-H in CC (ethane) 422.8; ΔH 953.6 - 922.4 = 31.2 kJ/mol